**Computed proton affinities (isolated molecules, 298.15 K, from a machine-learned potential, ±0.6 kcal/mol)**

COc1cnc(Cl)nc1OCC1COCS1:

| ion formed | atom | proton affinity (kcal/mol) |
| --- | --- | --- |
| COc1c[nH+]c(Cl)nc1OCC1COCS1 | N | 220.9 |
| COc1cnc(Cl)[nH+]c1OCC1COCS1 | N | 214.3 |
| COc1cnc(Cl)nc1OCC1COC[SH+]1 | S | 199.4 |
| C[OH+]c1cnc(Cl)nc1OCC1COCS1 | O | 192.0 |

COc1cnc(Cn2ccnc2C(C)(C)C(Cl)C#N)c(CO)c1:

| ion formed | atom | proton affinity (kcal/mol) |
| --- | --- | --- |
| COc1cnc(Cn2cc[nH+]c2C(C)(C)C(Cl)C#N)c(CO)c1 | N | 235.8 |
| COc1c[nH+]c(Cn2ccnc2C(C)(C)C(Cl)C#N)c(CO)c1 | N | 231.0 |
| COc1cnc(Cn2ccnc2C(C)(C)C(Cl)C#N)c(C[OH2+])c1 | O | 211.0 |
| C[OH+]c1cnc(Cn2ccnc2C(C)(C)C(Cl)C#N)c(CO)c1 | O | 192.4 |

COc1cnc(NO)o1:

| ion formed | atom | proton affinity (kcal/mol) |
| --- | --- | --- |
| COc1c[nH+]c(NO)o1 | N | 222.6 |
| COc1cnc([NH2+]O)o1 | N | 196.8 |
| C[OH+]c1cnc(NO)o1 | O | 174.5 |

COc1cnc2scnc2c1N(C)c1ccccc1:

| ion formed | atom | proton affinity (kcal/mol) |
| --- | --- | --- |
| COc1c[nH+]c2scnc2c1N(C)c1ccccc1 | N | 233.2 |
| COc1cnc2sc[nH+]c2c1N(C)c1ccccc1 | N | 227.2 |
| COc1cnc2scnc2c1[NH+](C)c1ccccc1 | N | 226.5 |

COc1cnccc1C=Cn1ccnn1:

| ion formed | atom | proton affinity (kcal/mol) |
| --- | --- | --- |
| COc1c[nH+]ccc1C=Cn1ccnn1 | N | 228.2 |
| COc1cnccc1C=Cn1cc[nH+]n1 | N | 221.2 |
| COc1cnccc1C=Cn1ccn[nH+]1 | N | 209.2 |
| C[OH+]c1cnccc1C=Cn1ccnn1 | O | 182.6 |

COc1cncn1C:

| ion formed | atom | proton affinity (kcal/mol) |
| --- | --- | --- |
| COc1c[nH+]cn1C | N | 234.4 |
| C[OH+]c1cncn1C | O | 177.5 |

COc1cncnn1:

| ion formed | atom | proton affinity (kcal/mol) |
| --- | --- | --- |
| COc1cnc[nH+]n1 | N | 212.9 |
| COc1cncn[nH+]1 | N | 208.5 |
| COc1c[nH+]cnn1 | N | 202.6 |
| C[OH+]c1cncnn1 | O | 169.2 |

COc1cnnc(B(O)OCC(F)F)c1OC(F)(F)F:

| ion formed | atom | proton affinity (kcal/mol) |
| --- | --- | --- |
| COc1cn[nH+]c(B(O)OCC(F)F)c1OC(F)(F)F | N | 219.3 |
| COc1c[nH+]nc(B(O)OCC(F)F)c1OC(F)(F)F | N | 215.6 |
| COc1cnnc(B(O)[OH+]CC(F)F)c1OC(F)(F)F | O | 186.4 |
| C[OH+]c1cnnc(B(O)OCC(F)F)c1OC(F)(F)F | O | 171.1 |